# Conformers, computed (gas phase, atoms numbered as in the SMILES, hydrogens last, machine-learned potential, ±0.004 eV)

## C=C(CC)CO/C=C/c1ccc([N+](=O)[O-])cc1

conformer	shape	energy above the lowest (eV)
1	C1-C2-C3-C4 121°; C1-C2-C5-O6 130°; C2-C5-O6-C7 180°; C5-O6-C7-C8 0°; C7-C8-C9-C10 -16°	0.000
2	C1-C2-C3-C4 119°; C1-C2-C5-O6 143°; C2-C5-O6-C7 -71°; C5-O6-C7-C8 -2°; C7-C8-C9-C10 161°	0.004
3	C1-C2-C3-C4 -3°; C1-C2-C5-O6 -3°; C2-C5-O6-C7 -179°; C5-O6-C7-C8 -2°; C7-C8-C9-C10 161°	0.016
4	C1-C2-C3-C4 -1°; C1-C2-C5-O6 -4°; C2-C5-O6-C7 -82°; C5-O6-C7-C8 8°; C7-C8-C9-C10 -159°	0.020
5	C1-C2-C3-C4 -117°; C1-C2-C5-O6 -6°; C2-C5-O6-C7 -178°; C5-O6-C7-C8 -2°; C7-C8-C9-C10 161°	0.034

## C=C(CC)CO/C=C\c1ccc([N+](=O)[O-])cc1

conformer	shape	energy above the lowest (eV)
1	C1-C2-C3-C4 0°; C1-C2-C5-O6 -126°; C2-C5-O6-C7 68°; C5-O6-C7-C8 -174°; C7-C8-C9-C10 -179°	0.000
2	C1-C2-C3-C4 1°; C1-C2-C5-O6 122°; C2-C5-O6-C7 175°; C5-O6-C7-C8 179°; C7-C8-C9-C10 -2°	0.037
3	C1-C2-C3-C4 0°; C1-C2-C5-O6 -122°; C2-C5-O6-C7 -170°; C5-O6-C7-C8 -176°; C7-C8-C9-C10 -178°	0.037
4	C1-C2-C3-C4 124°; C1-C2-C5-O6 131°; C2-C5-O6-C7 178°; C5-O6-C7-C8 -175°; C7-C8-C9-C10 -3°	0.040

## C=C(CCO)CO/C=C/B(O)O

conformer	shape	energy above the lowest (eV)
1	C1-C2-C3-C4 -101°; C2-C3-C4-O5 63°; C3-C4-O5-H19 -48°; C1-C2-C6-O7 -126°; C2-C6-O7-C8 -178°	0.000
2	C1-C2-C3-C4 -87°; C2-C3-C4-O5 69°; C3-C4-O5-H19 -166°; C1-C2-C6-O7 138°; C2-C6-O7-C8 -78°	0.082
3	C1-C2-C3-C4 -115°; C2-C3-C4-O5 -64°; C3-C4-O5-H19 -49°; C1-C2-C6-O7 -133°; C2-C6-O7-C8 179°	0.085
4	C1-C2-C3-C4 -124°; C2-C3-C4-O5 176°; C3-C4-O5-H19 175°; C1-C2-C6-O7 -133°; C2-C6-O7-C8 69°	0.237